Heats of reaction, computed (gas phase, 298.15 K, from a machine-learned potential, ±3 kJ/mol)

reaction	ΔH (kJ/mol)
COC(=O)c1coc(CO)n1 ⇌ COC(=O)c1coc(C=O)n1 + [H][H]	85
COC(=O)c1coc(CO)n1 + O[N+](=O)[O-] ⇌ COC(=O)c1nc(CO)oc1[N+](=O)[O-] + O	-67
COC(=O)c1coc(CO)n1 + ClCl ⇌ COC(=O)c1coc(C(O)Cl)n1 + Cl	-128
COC(=O)c1coc(CO)n1 + ClCl ⇌ O=C(OCCl)c1coc(CO)n1 + Cl	-116
c1ccc(C2CCCC(c3ccccc3)O2)cc1 + O[N+](=O)[O-] ⇌ O=[N+]([O-])c1ccc(C2CCCC(c3ccccc3)O2)cc1 + O	-130
c1ccc(C2CCCC(c3ccccc3)O2)cc1 + ClCl ⇌ ClC1CC(c2ccccc2)OC(c2ccccc2)C1 + Cl	-132
c1ccc(C2CCCC(c3ccccc3)O2)cc1 + ClCl ⇌ ClC1CCC(c2ccccc2)OC1c1ccccc1 + Cl	-129
c1ccc(C2CCCC(c3ccccc3)O2)cc1 + ClCl ⇌ Clc1ccc(C2CCCC(c3ccccc3)O2)cc1 + Cl	-124
CC(C)CNC(=O)CF + C ⇌ CC(C)C + CNC(=O)CF	21
CC(C)CNC(=O)CF + C ⇌ CC(C)CNC=O + CCF	30
CC(C)CNC(=O)CF + ClCl ⇌ CC(C)CNC(=O)C(F)Cl + Cl	-114
CC(C)CNC(=O)CF + O ⇌ CC(C)CN + O=C(O)CF	48
CC(=O)NCC(O)C(O)C(N)=O + ClCl ⇌ CC(=O)NCC(O)(Cl)C(O)C(N)=O + Cl	-128
CC(=O)NCC(O)C(O)C(N)=O ⇌ CC(=O)NCC(=O)C(O)C(N)=O + [H][H]	93
CC(=O)NCC(O)C(O)C(N)=O + C ⇌ CC + NC(=O)C(O)C(O)CNC=O	54
CC(=O)NCC(O)C(O)C(N)=O + O ⇌ CC(=O)O + NCC(O)C(O)C(N)=O	44
NC1CCC(=O)C(C=O)C1 + ClCl ⇌ NC1(Cl)CCC(=O)C(C=O)C1 + Cl	-151
NC1CCC(=O)C(C=O)C1 + CO ⇌ COC1(O)CCC(N)CC1C=O	-50
NC1CCC(=O)C(C=O)C1 + NO ⇌ NC1CCC(=O)C(C=NO)C1 + O	-54
NC1CCC(=O)C(C=O)C1 + [H][H] ⇌ NC1CCC(O)C(C=O)C1	-74
C=CCC=C(c1ccc(C#N)cc1)C1CC1 + Br ⇌ CC(Br)CC=C(c1ccc(C#N)cc1)C1CC1	-83
C=CCC=C(c1ccc(C#N)cc1)C1CC1 + Cl ⇌ CC(Cl)CC=C(c1ccc(C#N)cc1)C1CC1	-74
C=CCC=C(c1ccc(C#N)cc1)C1CC1 + [H][H] ⇌ C=CCC=C(c1ccc(C#N)cc1)C(C)C	-153
C=CCC=C(c1ccc(C#N)cc1)C1CC1 + [H][H] ⇌ CCCC=C(c1ccc(C#N)cc1)C1CC1	-126